Geometry, computed (isolated molecules, Å, at the energy minimum):

24
C7H12O4S
H -2.180 -0.831 -0.950
H -0.588 -0.259 2.349
H -0.018 3.051 0.636
H -1.284 -1.406 0.476
S 1.343 -2.108 -0.618
C -0.260 -1.611 -1.399
C -0.487 0.813 2.186
C 2.511 -1.428 -1.745
O 1.406 -3.538 -0.665
C -1.218 1.285 0.923
H -1.580 3.125 -0.170
C -0.667 0.527 -0.261
H 0.576 1.035 2.106
H 3.491 -1.692 -1.354
H -2.275 1.020 1.016
H 2.370 -0.350 -1.767
C -1.069 2.786 0.729
C -1.198 -0.888 -0.479
H -1.486 3.314 1.585
H -0.889 1.334 3.053
O 0.160 0.984 -1.018
O 1.433 -1.421 0.642
H 2.346 -1.876 -2.721
O -0.436 -1.863 -2.554
SMILES: CC(C)C(=O)CC(=O)S(C)(=O)=O

26
C7H14N2O3
O -1.145 -1.485 3.311
H -1.222 -0.056 -2.754
C -0.612 -0.386 3.255
H -1.170 1.073 -4.102
C -0.601 0.315 -3.568
H -0.418 -0.000 5.330
H 2.485 0.295 -1.964
C 1.563 -0.142 -2.340
C -0.595 0.567 4.421
O 1.400 1.000 0.076
H -0.414 -0.512 -4.255
N -0.014 0.054 2.122
C 0.833 -0.048 -0.103
C 0.705 0.890 -3.039
H 0.382 0.976 2.052
H -1.342 -1.471 -0.424
H 0.437 -1.718 1.170
H -1.575 1.034 4.500
H 0.510 1.712 -2.351
H 1.791 -0.977 -2.997
H 1.299 1.298 -3.859
C -0.022 -0.751 0.936
N -1.373 -0.885 0.402
H 0.158 1.344 4.316
H -1.918 -1.379 1.101
O 0.857 -0.750 -1.235
SMILES: CCCOC(=O)[C@H](N)NC(C)=O

10
C3H4FNO
H 0.633 -1.810 -1.444
H -0.048 -0.193 1.419
N 0.005 -0.025 -0.664
H 0.394 2.442 -0.237
C 0.061 0.418 0.525
C 0.291 1.875 0.701
O 0.358 2.394 1.789
C -0.215 -1.413 -0.888
H -1.130 -1.527 -1.467
F -0.350 -2.161 0.267
SMILES: O=C/C=N/CF

45
C15H23BN2O3S
H 2.612 -2.014 -2.915
C 0.924 1.410 3.926
C -0.777 -1.745 -0.979
H 0.764 1.070 -4.375
H 2.086 -0.577 2.635
H 1.681 1.749 3.228
H 1.972 -3.279 -3.997
C 0.333 -1.348 -1.930
H -1.009 2.656 6.197
C 0.573 0.067 3.982
N 0.372 2.343 4.705
O -0.857 3.579 -2.235
H -2.073 -0.914 0.500
H 0.435 1.328 -1.302
H -0.491 0.606 1.572
N -0.969 0.654 5.721
C -0.063 -0.144 -2.785
H 1.241 -1.083 -1.365
C -0.450 1.037 -1.883
B -0.969 2.293 -2.689
C -0.120 -0.247 0.996
H -1.638 -2.040 -1.583
H -0.389 3.650 -1.404
C -1.180 -0.599 -0.050
H 1.949 0.550 -3.168
C -0.400 -0.252 4.927
C 1.065 0.243 -3.735
H 0.662 -2.215 1.403
C 0.209 -1.387 1.950
S 1.510 -1.116 -4.841
H -1.941 2.923 -4.241
H 0.803 0.087 0.515
O 0.627 -2.501 -2.711
H -0.931 -0.434 -3.384
H -0.467 -2.627 -0.419
H -0.730 -1.278 5.051
C -0.551 1.910 5.561
H -2.460 0.382 -1.470
C -1.560 0.619 -0.896
H 1.440 -1.847 3.657
H -0.716 -1.771 2.391
H -1.815 1.455 -0.239
C 1.755 -2.326 -3.523
C 1.165 -0.968 3.072
O -1.620 2.099 -3.869
SMILES: OB(O)[C@H]1C[C@H](CCCc2cncnc2)C[C@H]2OCSC[C@@H]21

45
C15H23BN2O3S
C -1.460 1.639 -3.706
N -1.682 0.666 -4.592
C 1.394 -0.682 1.911
C -0.602 0.178 -5.199
N 0.662 0.561 -5.016
H -1.065 0.283 2.666
O -2.860 -1.796 2.702
H -0.673 0.842 -1.057
C -0.191 2.127 -3.414
C -0.461 1.687 -0.393
H -0.356 -3.586 2.615
H 1.874 1.855 -3.969
H 1.134 -0.235 2.882
H -0.767 -0.612 -5.919
H 0.787 3.435 -0.376
H 0.137 1.995 1.632
H -2.084 -3.388 0.084
O -2.586 -3.228 0.883
H 2.171 1.058 0.940
H -3.573 -2.415 2.876
C 0.407 -1.811 1.602
H -2.086 0.625 1.300
H -0.875 3.739 -2.209
C 0.553 2.610 -1.054
C 1.321 0.384 0.844
H 0.781 3.903 -2.764
H -0.926 -1.217 0.030
C -0.014 1.143 0.962
H -2.332 2.048 -3.209
S 1.935 -3.506 3.125
H 1.401 -0.099 -0.136
H 0.849 -2.379 0.779
H 3.935 -2.250 3.215
C 0.849 1.533 -4.122
H 1.488 2.074 -1.231
C 2.888 -1.966 3.153
O 2.725 -1.173 2.009
C -0.956 -1.216 1.126
C 0.052 3.188 -2.381
B -2.178 -2.115 1.568
H -1.405 2.227 -0.266
C 0.320 -2.751 2.802
H 2.607 -1.395 4.045
C -1.101 0.242 1.576
H -0.037 -2.223 3.689
SMILES: OB(O)[C@H]1C[C@H](CCCc2cncnc2)C[C@@H]2OCSC[C@H]21

45
C15H23BN2O3S
H -3.660 1.762 -2.787
H 0.638 4.726 -0.796
C 5.351 -1.982 0.129
C -0.855 1.844 -1.335
C 0.045 0.837 -0.627
H 1.792 -2.327 3.106
C -2.889 0.663 -0.453
C 3.857 -1.236 1.649
H -1.762 -0.018 1.270
H -4.104 -1.510 -2.717
H -1.059 1.454 -2.336
C -2.199 2.029 -0.620
N 5.035 -1.069 1.048
C -0.659 -0.516 -0.509
C -1.973 -0.349 0.250
C 1.659 -2.426 2.027
H 0.757 3.280 0.227
H 1.072 -0.389 1.684
H 3.592 -0.502 2.403
H -0.240 -1.439 2.182
H -3.769 0.822 0.186
H -1.435 2.214 1.418
O -3.843 0.827 -2.885
C 2.992 -2.287 1.353
B -3.485 0.076 -1.801
H -0.256 -2.562 0.000
H 1.266 -3.428 1.846
C 0.643 -1.385 1.544
H 0.310 1.193 0.370
H 0.973 0.742 -1.194
H -3.027 2.919 1.163
C 3.446 -3.168 0.379
H 2.842 -4.021 0.087
H -2.809 2.685 -1.250
H -2.482 -1.311 0.324
O -0.200 3.085 -1.595
H 1.152 -1.658 -0.525
O -3.701 -1.268 -1.880
C -2.049 2.768 0.708
C 0.248 -1.594 0.087
C 0.113 3.838 -0.455
H 6.304 -1.857 -0.367
N 4.620 -3.031 -0.241
H -0.909 -0.846 -1.525
S -1.341 4.414 0.455
SMILES: OB(O)[C@H]1C[C@H](CCCc2cncnc2)C[C@@H]2OCSC[C@@H]21